## Bond strengths of CC(=O)C(C)N (computed, gas phase, 298.15 K, some bonds left out, ±1.8 kJ/mol)

bond: radicals formed; bond dissociation enthalpy (kJ/mol)
C-H: [CH2]C(N)C(C)=O + [H] (hydrogen atom); 424.2
N-H: CC(=O)C(C)[NH] + [H] (hydrogen atom); 421.6
C-H: [CH2]C(=O)C(C)N + [H] (hydrogen atom); 401.5
C-C: [CH3] (methyl radical) + CC(N)[C]=O; 349.2
C-N: C[CH]C(C)=O + [NH2] (amino radical); 324.2
C-C: C[C]=O (acetyl radical) + C[CH]N; 318.5
C-H: C[C](N)C(C)=O + [H] (hydrogen atom); 314.1